Conformers, calculated (gas phase, atoms numbered as in the SMILES, hydrogens last, ±0.4 kJ/mol)

CC(=O)N/C=C/C=C\CC#N

| conformer | shape | energy above the lowest (kJ/mol) |
| --- | --- | --- |
| 1 | C1-C2-N4-C5 -175°; C2-N4-C5-C6 -179°; C5-C6-C7-C8 -180°; C7-C8-C9-C10 -63° | 0.00 |
| 2 | C1-C2-N4-C5 -178°; C2-N4-C5-C6 -180°; C5-C6-C7-C8 -179°; C7-C8-C9-C10 -114° | 0.59 |
| 3 | C1-C2-N4-C5 179°; C2-N4-C5-C6 -179°; C5-C6-C7-C8 -179°; C7-C8-C9-C10 -114° | 0.62 |
| 4 | C1-C2-N4-C5 177°; C2-N4-C5-C6 2°; C5-C6-C7-C8 180°; C7-C8-C9-C10 126° | 5.02 |
| 5 | C1-C2-N4-C5 0°; C2-N4-C5-C6 180°; C5-C6-C7-C8 180°; C7-C8-C9-C10 117° | 6.74 |

CC(=O)N/C=C\C=C/CC#N

| conformer | shape | energy above the lowest (kJ/mol) |
| --- | --- | --- |
| 1 | C1-C2-N4-C5 -179°; C2-N4-C5-C6 -178°; C5-C6-C7-C8 55°; C7-C8-C9-C10 -114° | 0.00 |
| 2 | C1-C2-N4-C5 -177°; C2-N4-C5-C6 178°; C5-C6-C7-C8 -180°; C7-C8-C9-C10 126° | 7.46 |
| 3 | C1-C2-N4-C5 -178°; C2-N4-C5-C6 180°; C5-C6-C7-C8 180°; C7-C8-C9-C10 -120° | 7.54 |
| 4 | C1-C2-N4-C5 173°; C2-N4-C5-C6 179°; C5-C6-C7-C8 -54°; C7-C8-C9-C10 -134° | 10.75 |

CC(=O)N/C=C\C=C\CC#N

| conformer | shape | energy above the lowest (kJ/mol) |
| --- | --- | --- |
| 1 | C1-C2-N4-C5 178°; C2-N4-C5-C6 -180°; C5-C6-C7-C8 -180°; C7-C8-C9-C10 0° | 0.00 |
| 2 | C1-C2-N4-C5 -178°; C2-N4-C5-C6 180°; C5-C6-C7-C8 -180°; C7-C8-C9-C10 -120° | 7.79 |
| 3 | C1-C2-N4-C5 0°; C2-N4-C5-C6 180°; C5-C6-C7-C8 180°; C7-C8-C9-C10 0° | 8.84 |
| 4 | C1-C2-N4-C5 174°; C2-N4-C5-C6 -178°; C5-C6-C7-C8 -42°; C7-C8-C9-C10 -121° | 11.14 |
| 5 | C1-C2-N4-C5 0°; C2-N4-C5-C6 180°; C5-C6-C7-C8 180°; C7-C8-C9-C10 -122° | 12.75 |